# Reaction energies (computed, gas phase, 298.15 K, ±2 kJ/mol)

reaction: reaction enthalpy (kJ/mol)
CC(=O)OCCC(C)S + ClCl -> CC(=O)OCC(Cl)C(C)S + Cl: -120.3
CC(Br)CCC#N + Cl -> CC(Cl)CCC#N + Br: 7.5
CC(Br)CCC=O + [H][H] -> CC(Br)CCCO: -66.7
CC(Br)CCN(C)C + ClCl -> CC(Br)C(Cl)CN(C)C + Cl: -122.0